Geometry (computed, gas phase, Å, at the energy minimum)

CCO[C@@H](NC(C)=O)[Si](C)(C)[C@H]1C[C@@H]([C@@H](O)n2ncnn2)CCO1, C14H27N5O4Si:

Rotational constants (GHz): 0.292, 0.149, 0.134

51
CCO[C@@H](NC(C)=O)[Si](C)(C)[C@H]1C[C@@H]([C@@H](O)n2ncnn2)CCO1 C14H27N5O4Si
H -2.561 -1.681 -0.999
H -3.988 -2.001 0.778
H 1.557 -3.017 1.655
C -0.181 -2.570 -2.745
N 3.344 3.837 1.681
C 1.182 0.007 0.601
C 0.581 -2.526 1.764
C -2.540 -0.399 0.566
H -1.215 0.921 -1.064
O -2.131 0.642 1.056
C -1.423 -0.010 -1.598
C 1.699 0.968 2.853
N -2.343 -0.734 -0.739
H -3.240 3.387 -2.814
H 0.728 1.467 2.854
H 0.738 -3.097 -3.006
C 0.706 -1.311 2.662
H 2.311 -0.339 -3.046
H 0.245 0.568 0.657
H 2.662 -0.714 1.997
H 1.938 -1.775 -0.328
H -3.801 -0.934 2.192
O 2.128 0.655 4.146
C -3.018 1.252 -2.827
H -0.121 -3.251 2.176
H 1.073 -1.610 3.644
H 0.901 0.291 -3.905
H -3.681 1.070 -1.978
C 1.651 -0.298 2.023
O 0.084 -2.178 0.482
C -2.437 2.650 -2.774
H 1.997 1.422 4.708
H -3.593 1.112 -3.741
N 2.605 1.947 2.247
C 1.331 0.124 -2.917
H -0.758 -3.224 -2.090
C 4.233 2.859 1.408
H -1.771 2.816 -3.619
H 1.918 0.624 0.081
N 3.799 1.656 1.755
H 1.477 1.097 -2.448
H -0.282 -0.858 2.789
H 5.190 3.031 0.954
H -2.548 -2.119 1.797
H -0.748 -2.402 -3.661
Si 0.199 -0.954 -1.905
H -1.882 2.819 -1.852
C -3.282 -1.430 1.378
O -2.005 0.247 -2.861
C 0.963 -1.275 -0.201
N 2.312 3.236 2.219

CCO[C@@H](NC(C)=O)c1cncc(Sc2ccc[nH]2)n1, C13H16N4O2S:

Rotational constants (GHz): 0.722, 0.135, 0.126

36
CCO[C@@H](NC(C)=O)c1cncc(Sc2ccc[nH]2)n1 C13H16N4O2S
H 1.945 -1.746 3.579
C -0.772 -1.150 -2.212
H 2.484 0.681 3.749
H -1.609 1.603 4.737
H 3.838 -0.284 4.337
C 0.068 -2.180 -0.371
C -2.585 0.585 -5.817
C -2.854 0.845 -4.450
O -0.110 -0.527 4.428
N -0.362 0.152 -0.260
H 0.424 -3.083 0.106
C -1.234 0.766 -6.011
H -0.997 2.410 3.274
H -0.633 0.673 -6.897
H 3.904 0.440 2.724
H 0.285 1.339 -4.652
C -0.769 0.065 -1.525
H -3.294 0.302 -6.573
H -3.803 0.796 -3.947
H 0.161 -1.712 2.341
O 1.963 -1.028 1.636
H 3.420 -2.008 2.632
H 0.032 2.233 4.704
C -0.228 0.410 3.657
N -0.351 -2.273 -1.631
C 2.638 -1.289 2.872
N -0.681 1.125 -4.818
S -1.296 1.609 -2.209
C 0.566 -0.893 1.740
C -1.657 1.176 -3.851
C -0.740 1.755 4.104
C 3.250 -0.032 3.454
C 0.056 -0.971 0.318
H -1.123 -1.216 -3.232
N 0.128 0.331 2.345
H -0.061 1.097 1.720

CCO[C@@](NC)([C@@H](CO)C(F)(F)F)[Si](C)(C)c1cn[nH]c1C, C13H24F3N3O2Si:

Rotational constants (GHz): 0.334, 0.211, 0.210

46
CCO[C@@](NC)([C@@H](CO)C(F)(F)F)[Si](C)(C)c1cn[nH]c1C C13H24F3N3O2Si
H -3.127 1.151 0.595
H 3.461 1.001 -1.941
H 4.200 0.551 -0.397
F -0.173 0.418 -3.853
C -2.666 0.363 1.189
H 1.840 0.011 2.986
C 2.075 -1.033 2.804
H -2.646 0.484 -2.213
H 0.108 -1.486 -1.221
H -0.706 2.548 1.997
H 1.412 -3.691 2.945
C 0.892 -1.761 2.257
H -1.878 -2.746 0.852
H 2.392 -1.475 3.748
C 3.353 1.056 -0.860
C -0.332 0.604 -0.920
Si -0.810 0.307 0.960
F 1.514 -0.667 -3.080
F -0.174 -1.732 -3.851
H -2.265 -1.365 -0.803
C -1.902 -1.227 -1.823
H 2.041 -0.641 -0.735
C -1.217 2.909 -0.838
C -0.935 -2.589 1.350
H 1.962 0.441 0.655
H -1.793 2.861 0.084
H 0.928 1.974 1.711
N 0.780 -3.095 2.443
H -0.215 3.277 -0.611
H 3.368 2.104 -0.563
O 1.003 1.135 -1.038
C -0.225 -1.365 1.526
H -0.900 1.753 -2.457
N -0.329 -3.629 1.900
H -3.156 -0.575 0.931
C 0.173 -0.658 -3.132
C 2.059 0.409 -0.432
C -0.459 -0.709 -1.742
H -1.900 -2.205 -2.299
H -2.879 0.560 2.242
C -0.069 1.665 2.021
H 2.918 -1.075 2.114
H -1.713 3.621 -1.494
N -1.210 1.607 -1.504
O -2.776 -0.411 -2.562
H -0.023 1.328 3.059

CCO[C@@](NC)([C@H](CO)C(F)(F)F)[Si](C)(C)c1cn[nH]c1C, C13H24F3N3O2Si:

Rotational constants (GHz): 0.327, 0.239, 0.206

46
CCO[C@@](NC)([C@H](CO)C(F)(F)F)[Si](C)(C)c1cn[nH]c1C C13H24F3N3O2Si
H -0.062 -3.816 -0.101
C -1.072 -1.902 -0.712
C 1.702 0.207 -0.549
O 2.374 0.284 -2.905
H -2.445 -0.530 -3.570
F 3.144 -0.517 1.230
H -2.871 0.629 0.144
H -1.094 1.886 0.021
H 1.640 1.518 4.014
H -2.487 0.787 1.862
H 2.338 1.094 -0.595
C -2.429 -0.496 -2.482
C 1.140 2.347 3.517
C 1.387 -0.188 -2.002
H 1.093 3.237 -0.049
F 3.617 -1.125 -0.771
H -0.257 2.670 1.915
H -1.929 0.422 -2.176
H -0.224 3.574 -1.189
Si -0.849 -0.747 0.712
H -1.238 -2.311 2.555
C 0.471 0.626 0.297
H 1.255 -1.267 -2.092
C 0.490 2.821 -0.862
C 2.592 -0.853 0.071
H -1.953 -3.007 -3.555
O 1.100 1.167 1.480
H 0.463 -2.360 2.088
C 0.262 1.836 2.400
H 0.459 0.291 -2.296
H 0.543 2.888 4.250
C -0.387 -1.701 2.246
H 1.148 2.601 -1.702
N -1.603 -2.827 -2.631
C -2.500 0.096 1.020
H -3.460 -0.457 -2.131
H 1.900 3.019 3.122
N -0.938 -3.803 -1.982
F 1.953 -2.018 0.259
H -3.227 -0.686 1.247
H -0.137 -1.031 3.070
C -0.619 -3.244 -0.824
H -0.500 1.159 2.799
C -1.716 -1.682 -1.925
H 3.179 -0.214 -2.749
N -0.253 1.623 -0.470

CCO[C@@H](NC)[P@](CC(C)(C)C)[C@@H]1CCOc2nnoc2C1, C15H28N3O3P:

Rotational constants (GHz): 0.293, 0.191, 0.137

50
CCO[C@@H](NC)[P@](CC(C)(C)C)[C@@H]1CCOc2nnoc2C1 C15H28N3O3P
H 1.212 -1.984 -0.581
H 0.764 -2.710 3.560
C -0.583 -0.810 -0.732
H 1.368 -1.266 4.381
C 0.498 -2.265 -2.582
H -2.196 -1.981 3.515
C 0.596 3.571 0.937
H 1.172 1.728 -3.946
H -0.399 3.230 1.213
O -0.557 -3.228 -2.466
C -1.592 -1.679 2.658
C 0.695 -1.400 -1.343
C 1.449 2.659 -3.455
H 1.399 -2.843 -2.776
C -2.206 -1.418 -2.490
H 0.073 0.907 4.229
P -0.330 0.462 0.608
H -1.410 0.086 4.730
C -0.360 -0.905 3.120
H 0.519 4.092 -0.021
O -3.461 -1.355 -2.953
H 1.365 -0.595 -1.651
H 2.209 3.327 -1.553
N -3.771 -2.646 -3.471
H 0.292 -1.644 -3.457
H 1.353 0.094 2.271
C 0.465 -1.786 4.057
H 2.759 1.712 -2.021
H -1.308 -2.581 2.112
C 0.524 -0.527 1.919
H 0.942 4.270 1.694
H -1.378 1.013 3.226
N 1.503 2.429 0.905
H 2.459 2.729 0.778
H -0.112 -2.049 4.944
C -1.758 -2.679 -2.720
H 2.034 0.721 -0.079
C 1.901 2.396 -2.039
C -0.795 0.353 3.869
N -2.758 -3.384 -3.327
C 1.163 1.387 -0.021
H -2.221 -1.067 2.009
O 0.817 1.812 -1.335
H -2.364 0.296 -1.280
C -1.578 -0.275 -1.776
H 2.248 3.129 -4.027
H 0.955 -1.434 1.486
H 0.585 3.320 -3.456
H -1.099 -1.616 -0.199
H -1.080 0.408 -2.466

CCO[C@@H](NC)[P@](CC(C)(C)C)[C@H]1CCOc2nnoc2C1, C15H28N3O3P:

Rotational constants (GHz): 0.318, 0.176, 0.135

50
CCO[C@@H](NC)[P@](CC(C)(C)C)[C@H]1CCOc2nnoc2C1 C15H28N3O3P
C -2.028 -1.942 -1.880
C 1.324 1.141 0.014
P 0.510 -0.457 -0.525
H 3.290 0.115 -1.183
C -0.859 0.270 -1.530
C -1.539 -1.452 3.912
H 5.300 1.563 -0.831
H -0.111 -0.171 -4.139
C -1.510 -0.318 1.551
C -2.669 0.061 -3.213
H 0.179 -3.079 2.858
H 1.817 2.985 1.913
N -2.564 -1.770 4.763
H 3.433 1.315 -2.463
N 0.448 2.097 0.615
N -3.667 -1.463 4.240
C -0.275 -1.072 1.057
H -0.578 -2.098 0.819
H -2.294 -0.326 0.796
H -1.636 0.699 -0.892
H 1.760 -1.479 1.624
H -1.238 0.724 1.733
C 3.259 1.188 -1.396
O 1.948 1.687 -1.154
O -3.411 -0.912 2.956
C 0.589 -2.143 3.248
H 1.524 -2.355 3.759
H 4.148 1.820 0.477
H 0.411 3.973 1.529
C -2.079 -0.908 2.790
C 0.835 -1.157 2.114
C 4.304 1.938 -0.595
C -1.504 -0.678 -2.557
H 2.098 0.897 0.749
H -0.263 2.366 -0.053
H 4.268 3.000 -0.830
H -2.747 -1.703 -1.094
H -3.139 -0.559 -3.977
H 0.365 -1.586 -3.196
C -0.485 -1.060 -3.629
H 1.722 3.798 0.343
H -2.530 -2.582 -2.606
C 1.141 3.284 1.111
H 1.024 -0.169 2.540
O -0.266 -1.658 4.284
H -0.946 -1.709 -4.375
H -1.213 -2.519 -1.439
H -3.429 0.323 -2.475
H -0.392 1.098 -2.073
H -2.325 0.982 -3.688